# Computed geometry and vibrations (gas phase, Å, at the energy minimum)

## C=C[C@H](O)O/C=C\F, C5H7FO2

Frequencies (harmonic, cm-1): 26, 86, 114, 125, 242, 302, 382, 422, 512, 564, 571, 687, 732, 784, 859, 955, 975, 985, 1020, 1069, 1091, 1164, 1169, 1284, 1291, 1319, 1388, 1422, 1436, 1463, 1697, 1756, 3052, 3162, 3183, 3211, 3257, 3260, 3806
Zero-point energy: 72.7 kcal/mol
Entropy at 298.15 K (vibrations below 60 cm^-1 counted as 60): 384.8 J/(mol K)
Rotational constants (GHz): 3.554, 1.192, 0.936

15
C=C[C@H](O)O/C=C\F
F -1.545 -2.820 -0.281
O 0.606 1.380 -1.300
C -0.537 -2.530 -1.118
H 0.959 2.422 1.159
C 0.362 1.522 1.082
H -0.256 1.808 -1.316
H 0.923 -1.171 -1.737
C -0.593 1.251 1.968
H -1.185 0.352 1.892
C 0.132 -1.387 -1.034
O -0.168 -0.451 -0.095
H -0.332 -3.291 -1.852
C 0.695 0.664 -0.098
H 1.732 0.321 -0.056
H -0.792 1.929 2.785

## C=C[C@H](O)O/C=C/OC, C6H10O3

Frequencies (harmonic, cm-1): 48, 58, 81, 124, 224, 246, 268, 309, 328, 371, 412, 442, 540, 610, 636, 735, 810, 938, 944, 963, 985, 1013, 1022, 1062, 1151, 1178, 1184, 1217, 1258, 1299, 1313, 1328, 1334, 1371, 1440, 1462, 1478, 1502, 1518, 1696, 1719, 3016, 3040, 3081, 3156, 3160, 3189, 3216, 3220, 3250, 3795
Zero-point energy: 98.3 kcal/mol
Entropy at 298.15 K (vibrations below 60 cm^-1 counted as 60): 416.3 J/(mol K)
Rotational constants (GHz): 5.454, 0.639, 0.585

19
C=C[C@H](O)O/C=C/OC
C -2.206 -1.169 1.047
H -3.806 -1.631 2.326
H -0.847 0.604 2.237
H 3.739 1.549 -2.382
C 2.902 1.271 -1.751
H -2.745 -1.389 0.135
C 0.469 0.477 -0.699
H -2.237 -1.101 3.150
C -2.781 -1.304 2.238
H -0.062 0.241 -2.722
O -0.797 0.134 -0.268
H 3.185 0.434 -1.109
H 1.178 0.742 0.070
O 1.851 0.902 -2.621
C -0.787 -0.723 0.856
H -0.127 -1.570 0.654
C 0.704 0.513 -2.013
H 2.610 2.118 -1.128
O -0.240 -0.098 1.980

## C=C[C@H](O)O/C=C/SC, C6H10O2S

Frequencies (harmonic, cm-1): 54, 60, 86, 122, 143, 175, 217, 267, 310, 342, 363, 385, 509, 562, 625, 704, 731, 809, 892, 949, 959, 966, 975, 993, 1003, 1024, 1039, 1152, 1188, 1277, 1302, 1316, 1346, 1355, 1373, 1442, 1462, 1474, 1490, 1653, 1697, 3046, 3049, 3137, 3147, 3158, 3190, 3192, 3208, 3252, 3805
Zero-point energy: 95.7 kcal/mol
Entropy at 298.15 K (vibrations below 60 cm^-1 counted as 60): 433.7 J/(mol K)
Rotational constants (GHz): 4.393, 0.525, 0.490

19
C=C[C@H](O)O/C=C/SC
H 0.827 4.242 2.151
C -0.015 -1.111 -1.075
H 1.971 2.739 0.599
C -1.267 -3.506 -1.405
S -0.003 -2.474 -2.177
H -0.691 3.190 2.063
C 0.331 3.367 1.760
H -1.433 -4.353 -2.067
H -0.578 0.814 1.943
C 0.321 1.322 0.331
O 1.339 0.336 0.314
O -0.815 0.897 1.014
C 1.116 -0.769 -0.447
H -0.932 -0.550 -0.969
H -2.196 -2.950 -1.302
H 2.007 -1.375 -0.520
H -0.005 1.496 -0.698
C 0.956 2.548 0.919
H -0.935 -3.861 -0.433

## C=C[C@H](O)O/C=C\SC, C6H10O2S

Frequencies (harmonic, cm-1): 14, 27, 64, 96, 123, 173, 194, 234, 310, 374, 422, 464, 539, 570, 648, 688, 715, 753, 809, 876, 952, 973, 978, 987, 1018, 1019, 1082, 1117, 1167, 1248, 1283, 1318, 1354, 1372, 1403, 1434, 1461, 1479, 1494, 1683, 1697, 3049, 3051, 3138, 3151, 3160, 3181, 3194, 3215, 3258, 3807
Zero-point energy: 95.5 kcal/mol
Entropy at 298.15 K (vibrations below 60 cm^-1 counted as 60): 439.2 J/(mol K)
Rotational constants (GHz): 2.926, 0.636, 0.540

19
C=C[C@H](O)O/C=C\SC
C 0.875 2.592 -1.327
H -0.493 3.875 -0.369
H -0.844 -2.506 1.074
O -0.136 0.619 0.229
C 0.772 -3.828 -0.603
H -1.554 -0.204 1.525
H 1.250 1.586 -1.438
C -0.763 -0.436 0.826
H 1.317 3.374 -1.927
H -1.834 1.765 0.178
C -0.361 -1.681 0.573
C -0.111 2.868 -0.477
O -0.742 2.262 1.758
C -0.772 1.862 0.413
S 0.968 -2.040 -0.505
H 1.570 -4.195 -1.244
H 0.174 2.460 1.977
H 0.871 -4.282 0.380
H -0.186 -4.090 -1.044

## C=C[C@H](O)O/C=C\[N+](=O)[O-], C5H7NO4

Frequencies (harmonic, cm-1): 38, 45, 87, 98, 126, 218, 289, 373, 388, 398, 434, 547, 586, 647, 707, 732, 801, 821, 938, 954, 962, 987, 1017, 1019, 1100, 1143, 1159, 1285, 1307, 1321, 1370, 1396, 1436, 1440, 1467, 1571, 1697, 1718, 3065, 3160, 3176, 3184, 3259, 3280, 3802
Zero-point energy: 79.4 kcal/mol
Entropy at 298.15 K (vibrations below 60 cm^-1 counted as 60): 421.2 J/(mol K)
Rotational constants (GHz): 2.793, 0.716, 0.591

17
C=C[C@H](O)O/C=C\[N+](=O)[O-]
H -1.102 0.171 -1.933
C -0.208 -1.399 0.147
O 1.690 3.807 0.471
H 2.114 1.931 1.910
C 1.434 1.659 1.123
O 0.331 2.563 -0.681
O 0.120 -0.012 0.066
N 1.122 2.745 0.236
H -2.035 -1.176 -2.803
C 0.955 0.414 1.011
C -1.041 -1.738 -1.047
H 1.262 -0.311 1.756
H -1.347 -2.775 -1.092
H -1.749 -1.347 1.295
C -1.413 -0.863 -1.977
O -0.853 -1.694 1.348
H 0.719 -1.975 0.170